# Proton affinities of CCC1COC(C(C)C)C1, computed (gas phase, 298.15 K, machine-learned potential, ±0.02 eV)

ion formed,atom,proton affinity (eV)
CCC1C[OH+]C(C(C)C)C1,O,8.865